## Computed vibrations (gas phase, harmonic)

### C#CCN(C)/C=C\c1ccc(OC)cc1, C13H15NO

Frequencies (harmonic, cm-1): 22, 53, 59, 88, 92, 142, 152, 196, 213, 237, 271, 284, 305, 321, 344, 407, 424, 431, 487, 530, 546, 596, 636, 640, 666, 705, 731, 750, 777, 826, 829, 857, 896, 927, 948, 955, 985, 1000, 1030, 1055, 1084, 1128, 1155, 1181, 1183, 1195, 1211, 1213, 1240, 1284, 1312, 1336, 1342, 1360, 1379, 1443, 1452, 1468, 1479, 1483, 1500, 1506, 1517, 1518, 1553, 1618, 1659, 1691, 2165, 2990, 3021, 3058, 3088, 3091, 3117, 3128, 3136, 3157, 3171, 3176, 3190, 3205, 3219, 3462
Zero-point energy: 156.2 kcal/mol
Entropy at 298.15 K (vibrations below 60 cm^-1 counted as 60): 513.3 J/(mol K)
Rotational constants (GHz): 1.337, 0.268, 0.264

### C#CCN(C)/C=C\c1ccc([N+](=O)[O-])cc1, C12H12N2O2

Frequencies (harmonic, cm-1): 27, 45, 50, 68, 88, 110, 132, 171, 202, 238, 275, 299, 308, 322, 376, 406, 421, 446, 525, 556, 569, 628, 639, 650, 673, 706, 749, 761, 779, 792, 855, 864, 877, 904, 928, 956, 980, 988, 1009, 1034, 1070, 1122, 1134, 1146, 1171, 1199, 1228, 1250, 1277, 1333, 1346, 1368, 1382, 1390, 1436, 1453, 1473, 1490, 1501, 1520, 1535, 1576, 1643, 1644, 1686, 2167, 3012, 3064, 3096, 3109, 3137, 3164, 3178, 3187, 3202, 3232, 3234, 3460
Zero-point energy: 137.3 kcal/mol
Entropy at 298.15 K (vibrations below 60 cm^-1 counted as 60): 520.1 J/(mol K)
Rotational constants (GHz): 1.718, 0.203, 0.191

### C=C(C)/C=C/N(C)CBr, C7H12BrN

Frequencies (harmonic, cm-1): 43, 51, 129, 146, 157, 226, 230, 245, 289, 372, 396, 446, 510, 528, 542, 575, 712, 846, 866, 893, 897, 923, 958, 1004, 1046, 1068, 1107, 1148, 1173, 1234, 1273, 1328, 1352, 1385, 1410, 1418, 1450, 1460, 1492, 1494, 1503, 1507, 1522, 1663, 1701, 3018, 3031, 3091, 3105, 3129, 3133, 3144, 3146, 3181, 3190, 3212, 3237
Zero-point energy: 112.0 kcal/mol
Entropy at 298.15 K (vibrations below 60 cm^-1 counted as 60): 434.7 J/(mol K)
Rotational constants (GHz): 2.030, 0.459, 0.417

### C=C(C)/C=C/N(C)CC(F)(F)F, C8H12F3N

Frequencies (harmonic, cm-1): 34, 45, 56, 126, 148, 153, 220, 228, 246, 286, 296, 311, 370, 416, 455, 517, 529, 530, 538, 592, 682, 709, 837, 840, 869, 883, 903, 954, 966, 1005, 1046, 1066, 1114, 1150, 1161, 1194, 1258, 1301, 1306, 1326, 1353, 1382, 1415, 1424, 1427, 1450, 1464, 1478, 1491, 1493, 1508, 1530, 1663, 1701, 3012, 3030, 3067, 3088, 3090, 3124, 3131, 3138, 3145, 3179, 3187, 3236
Zero-point energy: 121.3 kcal/mol
Entropy at 298.15 K (vibrations below 60 cm^-1 counted as 60): 470.2 J/(mol K)
Rotational constants (GHz): 1.752, 0.444, 0.401